# Computed geometry (isolated molecules, Å, at the energy minimum)

22
C6H10BN2O2P
H 0.7912 0.3806 4.2574
H 1.5850 -2.1242 1.5155
H 1.2302 -2.0512 -1.6429
H -0.7270 2.5372 -0.8056
H -1.6428 -0.0433 -3.6885
H -2.1988 -0.1442 -2.0048
N 0.6266 -0.2489 0.4895
H -1.7355 1.4175 -2.7161
C -0.3412 2.1655 1.2736
C 0.6018 0.1576 1.7707
C -0.3511 1.8402 -0.0705
C -1.5066 0.3539 -2.6832
C 0.1435 0.5861 -0.4391
P 0.2484 0.0907 -2.1993
C 0.2631 -1.7292 -2.0206
O 1.6586 -2.0481 2.4719
B 1.1731 -0.8474 2.8584
H 0.1176 -2.1633 -3.0095
O 1.1682 -0.4997 4.1634
H -0.7187 3.1190 1.6201
N 0.1311 1.3333 2.2065
H -0.5166 -2.0822 -1.3469

Structure: CP(C)c1ccnc(B(O)O)n1

35
C13H13N3O5S
O -0.1630 -1.5530 1.6288
C 0.7146 -3.8763 1.7953
C 0.5348 -1.1988 0.5299
O 1.5726 2.6400 -0.4199
C 1.6846 3.9639 -0.5369
H -1.3835 1.6434 0.0515
H -1.5092 -2.3386 3.7736
N 1.5027 6.0358 -0.3665
C 0.2304 0.2407 0.1592
H 0.7529 0.8431 0.9052
H -1.9494 -1.2680 -0.6788
H -3.0926 0.0552 -0.8059
H -2.0133 -0.4415 -3.0109
C -0.8496 -3.0696 3.3345
C -0.6692 -4.3386 3.7958
N 2.5173 5.8658 -1.0778
H 1.8413 0.1681 -1.2530
H -1.6536 0.3477 1.2028
C 0.0078 -0.1538 -2.3436
H -1.6709 1.1901 -2.4698
C -2.0328 -0.1923 -0.8646
N 0.9227 4.8495 0.0136
O 0.5111 2.6383 -2.4143
H 0.1815 -1.2265 -2.2532
H -1.1387 -4.8059 4.6438
C -0.0524 -2.8143 2.1866
O 2.6920 4.4586 -1.2279
C -1.2652 0.5675 0.2110
C 0.8971 2.0096 -1.4824
C -1.4880 0.1363 -2.2505
O 1.3106 -1.9143 -0.0441
C 0.8101 0.5300 -1.2350
S 0.4548 -5.2050 2.8440
H 1.3973 -3.9458 0.9720
H 0.3951 0.1587 -3.3124

Structure: O=C(Oc1ccsc1)[C@@H]1CCCC[C@H]1C(=O)Oc1nnno1

35
C13H13N3O5S
N -1.7182 -2.4859 4.0506
O -0.9227 1.3149 -0.9854
H 1.6225 -0.8961 -3.4727
H 3.4149 -1.4193 -1.8085
C -1.2628 -1.5476 3.2883
C 0.6493 -1.7869 0.2331
C -1.0374 2.6760 -0.7563
C -0.0157 -1.0907 -2.0903
C -0.3185 -0.9322 -0.5966
C 1.4398 -0.7694 -2.4057
H -2.1500 5.5652 -2.0190
H -2.0413 3.0127 -2.6926
H 2.7444 -2.1843 0.4769
H 2.3590 -0.4963 0.2245
H 0.4234 -2.8323 -0.0076
O -0.9535 -1.6590 1.9970
N -1.9425 -1.8362 5.2405
C -0.6381 3.4127 0.3238
S -1.0368 5.0609 0.0887
H 1.6416 0.2810 -2.1729
N -1.6455 -0.6221 5.1851
C 2.1143 -1.5091 -0.0996
O 1.2315 -1.6734 2.5870
C -1.6664 3.4390 -1.7759
C -0.2650 0.5087 -0.1311
O -1.1755 -0.3654 3.8663
H 2.2203 -2.7016 -1.8889
C 2.3738 -1.6592 -1.5937
C -1.7310 4.7586 -1.4432
H -0.1456 3.0840 1.2176
H -0.2246 -2.1276 -2.3651
H -1.3435 -1.2597 -0.4095
H -0.6911 -0.4612 -2.6654
O 0.2648 0.8749 0.8849
C 0.4263 -1.6729 1.7158

Structure: O=C(Oc1ccsc1)[C@H]1CCCC[C@H]1C(=O)Oc1nnno1

22
C6H12N2O2
C 0.2854 0.8075 0.4494
H 1.5393 0.2575 2.0963
O -1.1767 2.2864 1.6558
C -0.5118 -0.6540 -1.3096
H -0.0415 -0.1196 -2.1297
C -2.0104 -0.7088 -1.3295
N 2.7184 0.5971 0.4242
C -1.1993 -1.9388 -1.6454
N 0.1591 -0.5610 -0.0371
H -1.1646 -2.2822 -2.6672
H 0.2863 1.5405 -0.3640
H 1.0969 -0.9379 -0.1287
H 2.9178 1.3355 -0.2377
C -0.8760 1.1589 1.3748
H -2.5162 -0.2110 -2.1416
H 1.6070 1.9675 1.6649
H -1.0610 -0.6721 1.4502
H 3.5464 0.4813 0.9912
C 1.5742 0.9551 1.2576
H -2.5247 -0.6791 -0.3817
H -1.1668 -2.7114 -0.8928
O -1.4818 0.0886 1.9008

Structure: NC[C@@H](NC1CC1)C(=O)O

29
C10H13ClF2N2O
H -1.8685 0.0445 2.9425
C -4.1732 0.5112 1.1586
H 2.8423 -2.4674 0.6221
H -4.7719 1.3829 0.9069
H -4.6735 -0.0745 1.9287
O -2.9362 1.0228 1.6330
Cl 2.4684 -2.0843 -2.2555
C -0.9022 0.4473 -0.1036
H -0.8158 1.1779 -2.5358
H 3.4689 -0.6107 -0.7217
C 1.3400 -0.3967 -0.4368
C 0.2188 0.9334 -2.2779
H 0.8314 2.7723 -1.6288
H 0.1265 -1.2992 2.6107
H 1.0682 2.5416 -3.2218
C 1.2803 -0.9702 0.8392
F 3.4763 -0.9147 1.6913
C 0.1543 -0.8356 1.6347
H -4.0229 -0.1073 0.2733
F 2.1324 -2.4449 2.4729
H 0.5699 0.2081 -3.0137
C -0.9437 -0.1183 1.1653
C 0.2264 0.3078 -0.9069
N 1.1194 2.0897 -2.3182
C 2.5526 -0.5523 -1.2975
C 2.4551 -1.7563 1.3504
H 2.6333 0.2586 -2.0108
N -2.1028 -0.0702 1.9646
H -1.7539 1.0045 -0.4650

Structure: CONc1cc(CN)c(CCl)c(C(F)F)c1

25
C7H15NO2
H -1.1242 0.1191 0.5388
O 0.1772 0.8251 -2.2246
H 3.2789 2.1003 0.4558
H 2.1578 -0.0017 -0.2443
H 3.9578 0.7267 1.3301
C -1.7811 -0.4513 -1.8025
C -3.5942 -1.7185 -1.0628
C 1.9003 0.4448 0.7192
H 0.9016 2.1134 -0.2040
H 2.8155 1.8007 2.1334
N -0.4581 0.5789 -0.0569
C 0.6638 1.3109 0.4926
H -2.4250 0.1821 -2.4213
C 3.0561 1.3199 1.1828
C 1.6184 -0.6648 1.7227
H -4.3099 -1.1215 -1.6342
H 0.3474 1.7582 1.4370
C -0.5846 0.3783 -1.3819
H 1.3616 -0.2407 2.6965
H 0.7932 -1.2981 1.3977
O -2.4794 -0.9422 -0.6818
H -4.0673 -2.0743 -0.1528
H 2.4930 -1.3006 1.8571
H -1.4134 -1.2705 -2.4276
H -3.2852 -2.5743 -1.6688

Structure: COCC(=O)NCC(C)C